## Electron affinities of radicals, calculated (isolated molecules, 298.15 K, machine-learned potential, ±0.5 kcal/mol)

radical: anion, electron affinity (kcal/mol)
- CCc1ccc(C([O])=O)o1: CCc1ccc(C(=O)[O-])o1, 83.2
- [O]Cc1cnc([N+](=O)[O-])cn1: O=[N+]([O-])c1cnc(C[O-])cn1, 66.6